## Conformers, calculated (gas phase, atoms numbered as in the SMILES, hydrogens last, ±0.1 kcal/mol)

### COC(=O)[C@@]1([C@@H](N)NC(C)=O)CCc2ncnc(Cl)c2N1

conformer: shape, relative energy (kcal/mol)
1: C1-O2-C3-O4 -1°; O2-C3-C5-C6 128°; C3-C5-C6-N7 -64°; C5-C6-N7-H26 -162°; C5-C6-N8-C9 162°; hydrogen bond N8-H···O4 2.10 Å, 0.00
2: C1-O2-C3-O4 -7°; O2-C3-C5-C6 -77°; C3-C5-C6-N7 179°; C5-C6-N7-H26 -179°; C5-C6-N8-C9 95°; hydrogen bond N21-H···O4 2.14 Å, 2.08
3: C1-O2-C3-O4 3°; O2-C3-C5-C6 119°; C3-C5-C6-N7 -55°; C5-C6-N7-H26 180°; C5-C6-N8-C9 114°; hydrogen bond N8-H···O4 2.20 Å, 2.23
4: C1-O2-C3-O4 0°; O2-C3-C5-C6 108°; C3-C5-C6-N7 78°; C5-C6-N7-H26 -167°; C5-C6-N8-C9 88°; hydrogen bond N7-H···O4 2.24 Å, 4.17
5: C1-O2-C3-O4 -8°; O2-C3-C5-C6 -79°; C3-C5-C6-N7 -178°; C5-C6-N7-H26 38°; C5-C6-N8-C9 96°, 4.98

### COC(=O)[C@@]1([C@H](N)NC(C)=O)CCc2ncnc(Cl)c2N1

1: C1-O2-C3-O4 -4°; O2-C3-C5-C6 -62°; C3-C5-C6-N7 -49°; C5-C6-N7-H26 167°; C5-C6-N8-C9 -163°, 0.00
2: C1-O2-C3-O4 1°; O2-C3-C5-C6 -70°; C3-C5-C6-N7 -62°; C5-C6-N7-H26 -177°; C5-C6-N8-C9 -107°, 0.35
3: C1-O2-C3-O4 -7°; O2-C3-C5-C6 -77°; C3-C5-C6-N7 74°; C5-C6-N7-H26 170°; C5-C6-N8-C9 82°; hydrogen bond N7-H···O11 2.20 Å, 0.89
4: C1-O2-C3-O4 -1°; O2-C3-C5-C6 -69°; C3-C5-C6-N7 76°; C5-C6-N7-H26 177°; C5-C6-N8-C9 -167°; hydrogen bond N7-H···O11 2.28 Å, 1.43
5: C1-O2-C3-O4 0°; O2-C3-C5-C6 113°; C3-C5-C6-N7 -175°; C5-C6-N7-H26 171°; C5-C6-N8-C9 -170°; hydrogen bond N7-H···O11 2.28 Å; hydrogen bond N8-H···O4 2.05 Å, 2.92

### COC(=O)[C@@]1([C@@H](O)[C@H](N)c2ncno2)CCCOC1

1: C1-O2-C3-O4 3°; O2-C3-C5-C6 100°; C3-C5-C6-O7 -45°; C5-C6-O7-H24 -170°; C5-C6-C8-N9 -71°; C3 on C5 equatorial; C6 on C5 axial; hydrogen bond O7-H···N11 2.08 Å; hydrogen bond N9-H···O4 2.14 Å, 0.00
2: C1-O2-C3-O4 -2°; O2-C3-C5-C6 59°; C3-C5-C6-O7 -74°; C5-C6-O7-H24 48°; C5-C6-C8-N9 -175°; C3 on C5 axial; C6 on C5 equatorial, 0.67
3: C1-O2-C3-O4 -1°; O2-C3-C5-C6 -55°; C3-C5-C6-O7 -172°; C5-C6-O7-H24 30°; C5-C6-C8-N9 -75°; C3 on C5 equatorial; C6 on C5 axial; hydrogen bond O7-H···O18 1.87 Å, 0.97
4: C1-O2-C3-O4 -1°; O2-C3-C5-C6 98°; C3-C5-C6-O7 73°; C5-C6-O7-H24 -45°; C5-C6-C8-N9 -63°; C3 on C5 axial; C6 on C5 equatorial; hydrogen bond O7-H···O4 2.16 Å, 0.97
5: C1-O2-C3-O4 1°; O2-C3-C5-C6 133°; C3-C5-C6-O7 -171°; C5-C6-O7-H24 22°; C5-C6-C8-N9 -65°; C3 on C5 equatorial; C6 on C5 axial; hydrogen bond O7-H···O18 1.82 Å, 1.16